## Electron affinities of radicals (computed, isolated molecules, 298.15 K, from a machine-learned potential, ±2 kJ/mol)

| radical | anion | electron affinity (kJ/mol) |
| --- | --- | --- |
| [CH2]C(=O)Oc1cccc(OC)c1 | [CH2-]C(=O)Oc1cccc(OC)c1 | 215.6 |
| [CH2]S(=O)(=O)c1cccc(C2CCC2)c1 | [CH2-]S(=O)(=O)c1cccc(C2CCC2)c1 | 227.4 |
| [CH2]S(=O)(=O)c1cccc(O)c1 | [CH2-]S(=O)(=O)c1cccc(O)c1 | 235.2 |
| [CH2]S(=O)(=O)c1cccc(Cl)c1 | [CH2-]S(=O)(=O)c1cccc(Cl)c1 | 248.6 |
| [CH2]S(=O)(=O)c1cccc(Br)c1 | [CH2-]S(=O)(=O)c1cccc(Br)c1 | 250.2 |
| [CH2]S(=O)(=O)c1cccc(C#N)c1 | [CH2-]S(=O)(=O)c1cccc(C#N)c1 | 269.2 |
| CS(=O)(=O)c1cccc([O])c1 | CS(=O)(=O)c1cccc([O-])c1 | 285.7 |